# Calculated geometry (isolated molecules, Å, at the energy minimum)

55
C17H31N3O3Si
H 0.257 4.581 -0.804
C -2.699 2.460 0.953
H 0.113 -0.767 -3.093
H -1.066 -3.352 2.630
H 2.726 -3.086 2.270
H -2.322 -2.201 2.159
O 0.014 -0.194 -1.156
C 1.147 -2.782 -1.787
N 2.594 -4.681 -1.493
C 2.250 -1.954 -1.808
H 1.224 -1.117 2.729
C 1.106 -1.724 1.825
H 1.508 -3.758 1.197
C -0.365 -1.692 1.414
H -2.180 -0.027 -2.829
H -0.087 0.332 1.541
C 1.656 -3.122 2.070
H -1.166 -1.770 3.416
H -0.463 -2.264 0.490
N 3.671 -3.886 -1.508
H -0.980 2.240 -2.664
H -2.706 2.169 -2.276
C 0.355 4.263 0.238
Si -1.322 1.985 -0.214
O -0.145 -2.412 -1.897
H 2.500 4.397 0.281
H -2.848 3.541 0.966
H -2.472 2.133 1.968
C -0.416 -1.029 -2.175
C 0.302 2.737 0.336
C -1.739 2.553 -1.946
C 3.489 -2.581 -1.664
C -2.281 -0.702 -0.766
H -1.799 3.642 -1.975
C -1.282 -2.297 2.468
C -1.101 0.088 -0.183
H 1.681 5.922 0.622
H -2.368 -1.665 -0.263
O 1.832 4.548 2.168
H 1.105 2.303 -0.268
H 2.176 -0.881 -1.894
C 1.647 4.842 0.791
H -2.382 -1.780 -2.683
H 0.511 2.452 1.372
H -3.223 -0.173 -0.630
H 4.397 -1.994 -1.665
N -0.767 -0.301 1.142
H 1.682 -1.237 1.036
C 1.389 -4.154 -1.627
H 0.557 -4.846 -1.604
H 1.171 5.032 2.667
H -0.486 4.711 0.777
H -3.645 2.003 0.660
C -1.924 -0.903 -2.235
H 1.176 -3.602 2.921
SMILES: CC[C@@H](C)N[C@]1([Si](C)(C)CCCO)CC[C@H](Oc2ccnnc2)O1